Electron affinities of radicals (calculated, isolated molecules, 298.15 K, ±2 kJ/mol):

| radical | anion | electron affinity (kJ/mol) |
| --- | --- | --- |
| CC(=O)N[CH]C(=O)NCC1CC1 | CC(=O)N[CH-]C(=O)NCC1CC1 | 145.2 |
| CC(=O)N[CH]C(=O)NCCc1ccccc1 | CC(=O)N[CH-]C(=O)NCCc1ccccc1 | 154.5 |
| CC(=O)N[CH]C(=O)NCF | CC(=O)N[CH-]C(=O)NCF | 167.7 |
| CC(=O)CNC(=O)[CH]OC(C)=O | CC(=O)CNC(=O)[CH-]OC(C)=O | 174.3 |
| CC(=O)N[CH]C(=O)NCC(F)(F)F | CC(=O)N[CH-]C(=O)NCC(F)(F)F | 176.7 |
| CC(=O)NCC(=O)N[CH]C(N)=O | CC(=O)NCC(=O)N[CH-]C(N)=O | 178.6 |
| CC(=O)NCC(=O)N[CH]C#N | CC(=O)NCC(=O)N[CH-]C#N | 185.6 |
| CC(=O)N[CH]C(=O)NCC(N)=O | CC(=O)N[CH-]C(=O)NCC(N)=O | 186.7 |
| CC(=O)N[CH]C(=O)NCC#N | CC(=O)N[CH-]C(=O)NCC#N | 186.9 |
| CC(=O)[CH]NC(=O)CS | CC(=O)[CH-]NC(=O)CS | 195.2 |
| CC(=O)CNC(=O)[CH]S | CC(=O)CNC(=O)[CH-]S | 197.1 |
| CC(=O)[CH]NC(=O)COC(C)=O | CC(=O)[CH-]NC(=O)COC(C)=O | 198.6 |
| CC(=O)NCC(=O)N[CH]C(=O)O | CC(=O)NCC(=O)N[CH-]C(=O)O | 201.6 |
| CC(=O)CNC(=O)[CH]OC(F)(F)F | CC(=O)CNC(=O)[CH-]OC(F)(F)F | 202.1 |
| CC(=O)[CH]NC(=O)COC(F)(F)F | CC(=O)[CH-]NC(=O)COC(F)(F)F | 202.5 |
| [CH2]C(=O)NCC(=O)NCC1CC1 | [CH2-]C(=O)NCC(=O)NCC1CC1 | 207.1 |
| [CH2]C(=O)NCC(=O)NCCc1ccccc1 | [CH2-]C(=O)NCC(=O)NCCc1ccccc1 | 208.7 |
| [CH2]C(=O)NCC(=O)NCF | [CH2-]C(=O)NCC(=O)NCF | 217.2 |
| CC(=O)[CH]NC(=O)C[N+](=O)[O-] | CC(=O)[CH-]NC(=O)C[N+](=O)[O-] | 218.3 |
| [CH2]C(=O)NCC(=O)NCC(F)(F)F | [CH2-]C(=O)NCC(=O)NCC(F)(F)F | 221.6 |
| CC(=O)N[CH]C(=O)NCC(=O)O | CC(=O)N[CH-]C(=O)NCC(=O)O | 230.0 |
| [CH2]C(=O)CNC(=O)CS | [CH2-]C(=O)CNC(=O)CS | 232.2 |
| [CH2]C(=O)NCC(=O)NCC#N | [CH2-]C(=O)NCC(=O)NCC#N | 233.4 |
| [CH2]C(=O)OCC(=O)NCC(C)=O | [CH2-]C(=O)OCC(=O)NCC(C)=O | 236.2 |
| [CH2]C(=O)CNC(=O)COC(C)=O | [CH2-]C(=O)CNC(=O)COC(C)=O | 238.0 |
| [CH2]C(=O)CNC(=O)COC(F)(F)F | [CH2-]C(=O)CNC(=O)COC(F)(F)F | 241.7 |
| [CH2]C(=O)NCC(=O)NCC(N)=O | [CH2-]C(=O)NCC(=O)NCC(N)=O | 250.2 |
| [CH2]C(=O)NCC(=O)NCC(=O)O | [CH2-]C(=O)NCC(=O)NCC(=O)O | 260.3 |
| [CH2]C(=O)CNC(=O)C[N+](=O)[O-] | [CH2-]C(=O)CNC(=O)C[N+](=O)[O-] | 264.8 |
| CC(=O)CNC(=O)C[S] | CC(=O)CNC(=O)C[S-] | 274.0 |
| CC(=O)NCC(=O)[N]CC1CC1 | CC(=O)NCC(=O)[N-]CC1CC1 | 309.4 |
| CC(=O)NCC(=O)[N]CCc1ccccc1 | CC(=O)NCC(=O)[N-]CCc1ccccc1 | 319.0 |
| CC(=O)[N]CC(=O)NCCc1ccccc1 | CC(=O)[N-]CC(=O)NCCc1ccccc1 | 320.3 |
| CC(=O)[N]CC(=O)NCC1CC1 | CC(=O)[N-]CC(=O)NCC1CC1 | 321.3 |
| CC(=O)[N]CC(=O)NCC(=O)O | CC(=O)[N-]CC(=O)NCC(=O)O | 323.4 |
| CC(=O)C[N]C(=O)COC(C)=O | CC(=O)C[N-]C(=O)COC(C)=O | 327.7 |
| CC(=O)C[N]C(=O)CS | CC(=O)C[N-]C(=O)CS | 331.1 |
| CC(=O)[N]CC(=O)NCF | CC(=O)[N-]CC(=O)NCF | 334.1 |
| CC(=O)[N]CC(=O)NCC(F)(F)F | CC(=O)[N-]CC(=O)NCC(F)(F)F | 338.5 |
| CC(=O)NCC(=O)[N]CF | CC(=O)NCC(=O)[N-]CF | 342.3 |
| CC(=O)C[N]C(=O)COC(F)(F)F | CC(=O)C[N-]C(=O)COC(F)(F)F | 346.9 |
| CC(=O)NCC(=O)NCC([NH])=O | CC(=O)NCC(=O)NCC([NH-])=O | 347.2 |
| CC(=O)[N]CC(=O)NCC#N | CC(=O)[N-]CC(=O)NCC#N | 348.8 |
| CC(=O)NCC(=O)[N]CC(N)=O | CC(=O)NCC(=O)[N-]CC(N)=O | 349.5 |
| CC(=O)[N]CC(=O)NCC(N)=O | CC(=O)[N-]CC(=O)NCC(N)=O | 360.7 |
| CC(=O)NCC(=O)[N]CC(F)(F)F | CC(=O)NCC(=O)[N-]CC(F)(F)F | 362.8 |
| CC(=O)C[N]C(=O)C[N+](=O)[O-] | CC(=O)C[N-]C(=O)C[N+](=O)[O-] | 363.6 |
| CC(=O)NCC(=O)[N]CC#N | CC(=O)NCC(=O)[N-]CC#N | 373.2 |
| CC(=O)NCC(=O)[N]CC(=O)O | CC(=O)NCC(=O)[N-]CC(=O)O | 397.0 |
| CC(=O)NCC(=O)NCC([O])=O | CC(=O)NCC(=O)NCC(=O)[O-] | 401.9 |